Bond dissociation enthalpy by substituent, computed (isolated molecules, 298.15 K, ±0.02 eV)

substituent	molecule	product	bond dissociation enthalpy (eV)
isopropenyl	C#CCCOC(=S)CC(=C)C	C#CC[CH2] + C=C(C)CC([O])=S	2.758
4-methoxyphenyl	C#CCCOC(=S)Cc1ccc(OC)cc1	C#CC[CH2] + COc1ccc(CC([O])=S)cc1	2.764
H	C#CCCOC(C)=S	C#CC[CH2] + CC([O])=S	2.819
isopropyl	C#CCCOC(=S)CC(C)C	C#CC[CH2] + CC(C)CC([O])=S	2.824
acetamido	C#CCCOC(=S)CNC(C)=O	C#CC[CH2] + CC(=O)NCC([O])=S	2.834